# Electron affinities of radicals, calculated (gas phase, 298.15 K, from a machine-learned potential, ±0.5 kcal/mol)

radical: anion | electron affinity (kcal/mol)
[CH2]S(=O)(=O)OCC(C)C: [CH2-]S(=O)(=O)OCC(C)C | 55.3
[CH2]S(=O)(=O)OCCC: [CH2-]S(=O)(=O)OCCC | 55.4
[CH2]S(=O)(=O)OCC(C)(C)C: [CH2-]S(=O)(=O)OCC(C)(C)C | 55.8
[CH2]S(=O)(=O)OCOC(C)=O: [CH2-]S(=O)(=O)OCOC(C)=O | 61.6
[CH2]C(=O)OCOS(C)(=O)=O: [CH2-]C(=O)OCOS(C)(=O)=O | 61.8